**Computed bond strengths (gas phase, 298.15 K, some bonds left out, ±2 kJ/mol)**

C=CCNC(C(=O)O)[N+](=O)[O-]:

bond	radicals formed	bond dissociation enthalpy (kJ/mol)
C-H	[CH]=CCNC(C(=O)O)[N+](=O)[O-] + [H] (hydrogen atom)	467.9
O-H	C=CCNC(C([O])=O)[N+](=O)[O-] + [H] (hydrogen atom)	467.4
C-O	C=CCNC([C]=O)[N+](=O)[O-] + [OH] (hydroxyl radical)	461.9
C-H	C=[C]CNC(C(=O)O)[N+](=O)[O-] + [H] (hydrogen atom)	458.5
N-H	C=CC[N]C(C(=O)O)[N+](=O)[O-] + [H] (hydrogen atom)	434.1
C-C	[CH]=C (vinyl radical) + [CH2]NC(C(=O)O)[N+](=O)[O-]	398.6
C-N	C=CC[NH] + O=C(O)[CH][N+](=O)[O-]	357.7
C-H	C=CCN[C](C(=O)O)[N+](=O)[O-] + [H] (hydrogen atom)	356.9
C-H	C=C[CH]NC(C(=O)O)[N+](=O)[O-] + [H] (hydrogen atom)	349.8
C-N	[CH2]C=C (allyl radical) + [NH]C(C(=O)O)[N+](=O)[O-]	309.3
C-C	C=CCN[CH][N+](=O)[O-] + O=[C]O	297.0
C-N	C=CCN[CH]C(=O)O + O=[N+][O-]	166.0

C=CCNC(NC(C)=O)C(=O)O:

bond	radicals formed	bond dissociation enthalpy (kJ/mol)
C-O	C=CCNC([C]=O)NC(C)=O + [OH] (hydroxyl radical)	478.5
C-H	[CH]=CCNC(NC(C)=O)C(=O)O + [H] (hydrogen atom)	466.5
C-H	C=[C]CNC(NC(C)=O)C(=O)O + [H] (hydrogen atom)	452.0
N-H	C=CC[N]C(NC(C)=O)C(=O)O + [H] (hydrogen atom)	425.2
C-N	C=CCNC([NH])C(=O)O + C[C]=O (acetyl radical)	413.2
C-H	[CH2]C(=O)NC(NCC=C)C(=O)O + [H] (hydrogen atom)	412.5
C-C	[CH]=C (vinyl radical) + [CH2]NC(NC(C)=O)C(=O)O	393.6
C-C	C=CCNC(N[C]=O)C(=O)O + [CH3] (methyl radical)	387.0
C-C	C=CCN[CH]NC(C)=O + O=[C]O	357.6
C-H	C=CCN[C](NC(C)=O)C(=O)O + [H] (hydrogen atom)	349.4
C-N	C=CCN[CH]C(=O)O + CC([NH])=O	334.7
C-H	C=C[CH]NC(NC(C)=O)C(=O)O + [H] (hydrogen atom)	330.7
C-N	[CH2]C=C (allyl radical) + CC(=O)NC([NH])C(=O)O	302.7
C-N	C=CC[NH] + CC(=O)N[CH]C(=O)O	301.5